**Computed electron affinities of radicals (isolated molecules, 298.15 K, ±1.9 kJ/mol)**

radical: anion | electron affinity (kJ/mol)
[O]CCc1nccnn1: [O-]CCc1nccnn1 | 212
[O]CCc1nccs1: [O-]CCc1nccs1 | 235
OCCC1=NC=N[N]1: OCCc1ncn[n-]1 | 348
[O]CCc1ncncn1: [O-]CCc1ncncn1 | 221
[O]CCc1ncsn1: [O-]CCc1ncsn1 | 202
OCCC1=NN=N[N]1: OCCc1nnn[n-]1 | 411